# Reaction enthalpies from bond strengths (computed, isolated molecules, 298.15 K, bond dissociation enthalpies in kcal/mol, ±0.5 kcal/mol)

O=C1NC(=O)C(CF)N1 + BrBr (bromine) → FCBr + O=C1NC(=O)C(Br)N1; broken C-C in O=C1NC(=O)C(CF)N1 77.0, Br-Br in BrBr (bromine) 46.0; formed C-Br in FCBr 69.8, C-Br in O=C1NC(=O)C(Br)N1 53.2; ΔH 123.0 - 123.0 = 0.0 kcal/mol

O=C1NC(=O)C(Cl)N1 + CCl (chloromethane) → C (methane) + O=C1NC(=O)C(Cl)(Cl)N1; broken H-C in O=C1NC(=O)C(Cl)N1 86.0, C-Cl in CCl (chloromethane) 83.6; formed H-C in C (methane) 104.7, C-Cl in O=C1NC(=O)C(Cl)(Cl)N1 65.1; ΔH 169.6 - 169.8 = -0.2 kcal/mol